Vibrations, computed (gas phase, harmonic):

C[S@](=O)C(=C=O)Cc1ccc(Cl)cc1, C10H9ClO2S:

Frequencies (harmonic, cm-1): 16, 33, 50, 61, 117, 125, 162, 212, 232, 254, 307, 318, 353, 377, 414, 427, 458, 501, 533, 558, 639, 666, 698, 701, 742, 820, 839, 844, 906, 953, 965, 968, 983, 1035, 1071, 1118, 1121, 1123, 1197, 1216, 1235, 1295, 1320, 1333, 1355, 1382, 1436, 1450, 1468, 1476, 1531, 1622, 1646, 2180, 3040, 3048, 3086, 3156, 3163, 3176, 3180, 3211, 3212
Zero-point energy: 4.533 eV
Entropy at 298.15 K (vibrations below 60 cm^-1 counted as 60): 500.8 J/(mol K)
Rotational constants (GHz): 1.075, 0.262, 0.239

C[S@](=O)C(=C=O)Cc1ccc(F)cc1, C10H9FO2S:

Frequencies (harmonic, cm-1): 25, 35, 60, 68, 115, 148, 157, 203, 223, 297, 317, 362, 395, 421, 424, 435, 493, 523, 546, 575, 643, 699, 704, 744, 773, 834, 849, 863, 900, 955, 959, 964, 998, 1035, 1053, 1110, 1116, 1180, 1218, 1232, 1265, 1317, 1326, 1333, 1348, 1374, 1451, 1454, 1470, 1476, 1552, 1644, 1659, 2181, 3044, 3047, 3094, 3155, 3159, 3175, 3176, 3215, 3216
Zero-point energy: 4.574 eV
Entropy at 298.15 K (vibrations below 60 cm^-1 counted as 60): 491.0 J/(mol K)
Rotational constants (GHz): 1.225, 0.315, 0.291